# Computed enthalpies of homolysis (isolated molecules, 298.15 K, some bonds left out, machine-learned potential, ±3 kJ/mol)

## CC(C)N1CCOC1Nc1nc2csnc2nc1C=NO

bond,radicals formed,enthalpy of homolysis (kJ/mol)
N-O,CC(C)N1CCOC1Nc1nc2csnc2nc1C=[N] + [OH] (hydroxyl radical),264.1
C-N,C[CH]C (isopropyl radical) + ON=Cc1nc2nscc2nc1NC1[N]CCO1,332.3
C-N,CC(C)N1[CH]OCC1 + [NH]c1nc2csnc2nc1C=NO,341.4
C-C,[CH3] (methyl radical) + C[CH]N1CCOC1Nc1nc2csnc2nc1C=NO,344.2
O-H,CC(C)N1CCOC1Nc1nc2csnc2nc1C=N[O] + [H] (hydrogen atom),360.1
C-H,C[C](C)N1CCOC1Nc1nc2csnc2nc1C=NO + [H] (hydrogen atom),380.8
C-H,CC(C)N1[CH]COC1Nc1nc2csnc2nc1C=NO + [H] (hydrogen atom),386.8
C-H,CC(C)N1CCO[C]1Nc1nc2csnc2nc1C=NO + [H] (hydrogen atom),390.8
C-H,CC(C)N1C[CH]OC1Nc1nc2csnc2nc1C=NO + [H] (hydrogen atom),400.2
N-H,CC(C)N1CCOC1[N]c1nc2csnc2nc1C=NO + [H] (hydrogen atom),413.2
C-H,[CH2]C(C)N1CCOC1Nc1nc2csnc2nc1C=NO + [H] (hydrogen atom),425.5
C-C,CC(C)N1CCOC1Nc1[c]nc2nscc2n1 + [CH]=NO,442.7
C-N,CC(C)N1CCOC1[NH] + ON=Cc1[c]nc2csnc2n1,447.8
C-H,CC(C)N1CCOC1Nc1nc2csnc2nc1[C]=NO + [H] (hydrogen atom),451.5
C-H,CC(C)N1CCOC1Nc1nc2[c]snc2nc1C=NO + [H] (hydrogen atom),493.4

## CC(C)N1CSCC1(C=CC(C)(C)CCO)Oc1nncc(Cl)n1

bond,radicals formed,enthalpy of homolysis (kJ/mol)
C-O,CC(C)N1CSC[C]1C=CC(C)(C)CCO + [O]c1nncc(Cl)n1,248.6
C-C,C[C](C=CC1(Oc2nncc(Cl)n2)CSCN1C(C)C)CCO + [CH3] (methyl radical),305.3
C-C,C[C](C)C=CC1(Oc2nncc(Cl)n2)CSCN1C(C)C + [CH2]CO,305.7
C-N,C[CH]C (isopropyl radical) + CC(C)(C=CC1(Oc2nncc(Cl)n2)CSC[N]1)CCO,324.7
C-C,[CH3] (methyl radical) + C[CH]N1CSCC1(C=CC(C)(C)CCO)Oc1nncc(Cl)n1,350.6
C-C,[CH2]C(C)(C)C=CC1(Oc2nncc(Cl)n2)CSCN1C(C)C + [CH2]O,363.6
C-H,CC(C)N1[CH]SCC1(C=CC(C)(C)CCO)Oc1nncc(Cl)n1 + [H] (hydrogen atom),367.7
C-H,CC(C)N1CS[CH]C1(C=CC(C)(C)CCO)Oc1nncc(Cl)n1 + [H] (hydrogen atom),374.4
C-Cl,CC(C)N1CSCC1(C=CC(C)(C)CCO)Oc1n[c]cnn1 + [Cl] (chlorine atom),378.8
C-O,[CH2]CC(C)(C)C=CC1(Oc2nncc(Cl)n2)CSCN1C(C)C + [OH] (hydroxyl radical),391.5
C-H,C[C](C)N1CSCC1(C=CC(C)(C)CCO)Oc1nncc(Cl)n1 + [H] (hydrogen atom),392.4
C-H,CC(C)N1CSCC1(C=CC(C)(C)C[CH]O)Oc1nncc(Cl)n1 + [H] (hydrogen atom),392.7
C-C,CC(C)N1CSC[C]1Oc1nncc(Cl)n1 + [CH]=CC(C)(C)CCO,396.0
C-H,CC(C)N1CSCC1(C=CC(C)(C)[CH]CO)Oc1nncc(Cl)n1 + [H] (hydrogen atom),416.9
C-C,[CH]=CC1(Oc2nncc(Cl)n2)CSCN1C(C)C + C[C](C)CCO,418.6
C-H,[CH2]C(C)N1CSCC1(C=CC(C)(C)CCO)Oc1nncc(Cl)n1 + [H] (hydrogen atom),423.3
C-H,[CH2]C(C)(C=CC1(Oc2nncc(Cl)n2)CSCN1C(C)C)CCO + [H] (hydrogen atom),428.1
C-O,CC(C)N1CSCC1([O])C=CC(C)(C)CCO + Clc1cnn[c]n1,431.1
C-H,CC(C)N1CSCC1(C=[C]C(C)(C)CCO)Oc1nncc(Cl)n1 + [H] (hydrogen atom),434.8
O-H,CC(C)N1CSCC1(C=CC(C)(C)CC[O])Oc1nncc(Cl)n1 + [H] (hydrogen atom),437.0
C-H,CC(C)N1CSCC1([C]=CC(C)(C)CCO)Oc1nncc(Cl)n1 + [H] (hydrogen atom),459.2
C-H,CC(C)N1CSCC1(C=CC(C)(C)CCO)Oc1nn[c]c(Cl)n1 + [H] (hydrogen atom),466.7

## CC(C)N1c2ccc(OC(F)(F)F)c(F)c2CSC1NO

bond,radicals formed,enthalpy of homolysis (kJ/mol)
C-N,CC(C)N1[CH]SCc2c1ccc(OC(F)(F)F)c2F + [NH]O,247.8
N-O,CC(C)N1c2ccc(OC(F)(F)F)c(F)c2CSC1[NH] + [OH] (hydroxyl radical),263.4
C-N,C[CH]C (isopropyl radical) + ONC1[N]c2ccc(OC(F)(F)F)c(F)c2CS1,289.6
C-O,CC(C)N1c2ccc([O])c(F)c2CSC1NO + F[C](F)F,307.9
O-H,CC(C)N1c2ccc(OC(F)(F)F)c(F)c2CSC1N[O] + [H] (hydrogen atom),319.9
C-H,CC(C)N1c2ccc(OC(F)(F)F)c(F)c2[CH]SC1NO + [H] (hydrogen atom),335.5
C-C,[CH3] (methyl radical) + C[CH]N1c2ccc(OC(F)(F)F)c(F)c2CSC1NO,340.9
N-H,CC(C)N1c2ccc(OC(F)(F)F)c(F)c2CSC1[N]O + [H] (hydrogen atom),352.9
C-H,C[C](C)N1c2ccc(OC(F)(F)F)c(F)c2CSC1NO + [H] (hydrogen atom),380.9
C-H,CC(C)N1[C](NO)SCc2c1ccc(OC(F)(F)F)c2F + [H] (hydrogen atom),382.6
C-H,[CH2]C(C)N1c2ccc(OC(F)(F)F)c(F)c2CSC1NO + [H] (hydrogen atom),422.6
C-O,CC(C)N1c2cc[c]c(F)c2CSC1NO + [O]C(F)(F)F,454.8
C-H,CC(C)N1c2[c]cc(OC(F)(F)F)c(F)c2CSC1NO + [H] (hydrogen atom),466.6
C-H,CC(C)N1c2c[c]c(OC(F)(F)F)c(F)c2CSC1NO + [H] (hydrogen atom),477.4
C-F,CC(C)N1c2ccc(OC(F)(F)F)[c]c2CSC1NO + [F] (fluorine atom),521.5
C-F,CC(C)N1c2ccc(O[C](F)F)c(F)c2CSC1NO + [F] (fluorine atom),531.0

## CC(C)NC(=O)C1CC1C(C)(C)C

bond,radicals formed,enthalpy of homolysis (kJ/mol)
C-C,C[C](C)C1CC1C(=O)NC(C)C + [CH3] (methyl radical),356.3
C-C,[CH3] (methyl radical) + C[CH]NC(=O)C1CC1C(C)(C)C,363.0
C-H,C[C](C)NC(=O)C1CC1C(C)(C)C + [H] (hydrogen atom),396.0
C-N,C[CH]C (isopropyl radical) + CC(C)(C)C1CC1C([NH])=O,400.1
C-C,CC(C)NC(=O)C1[CH]C1 + C[C](C)C (tert-butyl radical),402.5
C-N,CC(C)[NH] + CC(C)(C)C1CC1[C]=O,408.2
C-C,CC(C)N[C]=O + CC(C)(C)C1[CH]C1,414.5
C-H,[CH2]C(C)(C)C1CC1C(=O)NC(C)C + [H] (hydrogen atom),425.8
C-H,[CH2]C(C)NC(=O)C1CC1C(C)(C)C + [H] (hydrogen atom),427.0
C-H,CC(C)NC(=O)C1C[C]1C(C)(C)C + [H] (hydrogen atom),445.2
C-H,CC(C)NC(=O)[C]1CC1C(C)(C)C + [H] (hydrogen atom),446.1
N-H,CC(C)[N]C(=O)C1CC1C(C)(C)C + [H] (hydrogen atom),449.1
C-H,CC(C)NC(=O)C1[CH]C1C(C)(C)C + [H] (hydrogen atom),455.8

## CC(C)NC(=O)c1cc2ccncc2cc1NO

bond,radicals formed,enthalpy of homolysis (kJ/mol)
N-O,CC(C)NC(=O)c1cc2ccncc2cc1[NH] + [OH] (hydroxyl radical),202.1
O-H,CC(C)NC(=O)c1cc2ccncc2cc1N[O] + [H] (hydrogen atom),301.2
N-H,CC(C)NC(=O)c1cc2ccncc2cc1[N]O + [H] (hydrogen atom),334.4
C-C,[CH3] (methyl radical) + C[CH]NC(=O)c1cc2ccncc2cc1NO,349.5
C-N,CC(C)NC(=O)c1[c]cc2cnccc2c1 + [NH]O,356.8
C-H,C[C](C)NC(=O)c1cc2ccncc2cc1NO + [H] (hydrogen atom),394.7
C-N,C[CH]C (isopropyl radical) + [NH]C(=O)c1cc2ccncc2cc1NO,403.7
C-N,CC(C)[NH] + O=[C]c1cc2ccncc2cc1NO,412.0
C-H,[CH2]C(C)NC(=O)c1cc2ccncc2cc1NO + [H] (hydrogen atom),427.8
C-C,CC(C)N[C]=O + ONc1[c]cc2ccncc2c1,432.2
C-H,CC(C)NC(=O)c1cc2ccn[c]c2cc1NO + [H] (hydrogen atom),444.1
N-H,CC(C)[N]C(=O)c1cc2ccncc2cc1NO + [H] (hydrogen atom),448.0
C-H,CC(C)NC(=O)c1cc2c[c]ncc2cc1NO + [H] (hydrogen atom),455.7
C-H,CC(C)NC(=O)c1[c]c2ccncc2cc1NO + [H] (hydrogen atom),467.5
C-H,CC(C)NC(=O)c1cc2[c]cncc2cc1NO + [H] (hydrogen atom),473.9
C-H,CC(C)NC(=O)c1cc2ccncc2[c]c1NO + [H] (hydrogen atom),482.2

## CC(C)NC1CS1

bond,radicals formed,enthalpy of homolysis (kJ/mol)
C-C,[CH3] (methyl radical) + C[CH]NC1CS1,353.5
C-N,CC(C)[NH] + [CH]1CS1,375.0
C-H,C[C](C)NC1CS1 + [H] (hydrogen atom),388.6
C-H,CC(C)N[C]1CS1 + [H] (hydrogen atom),408.3
C-H,[CH2]C(C)NC1CS1 + [H] (hydrogen atom),426.9

## CC(C)NCc1ccncc1C#N

bond,radicals formed,enthalpy of homolysis (kJ/mol)
C-N,CC(C)[NH] + [CH2]c1ccncc1C#N,301.2
C-H,CC(C)N[CH]c1ccncc1C#N + [H] (hydrogen atom),313.3
C-C,[CH3] (methyl radical) + C[CH]NCc1ccncc1C#N,349.5
C-N,C[CH]C (isopropyl radical) + N#Cc1cnccc1C[NH],356.1
C-H,C[C](C)NCc1ccncc1C#N + [H] (hydrogen atom),381.9
N-H,CC(C)[N]Cc1ccncc1C#N + [H] (hydrogen atom),396.1
C-C,[CH2]NC(C)C + N#Cc1[c]ccnc1,411.1
C-H,[CH2]C(C)NCc1ccncc1C#N + [H] (hydrogen atom),429.2
C-H,CC(C)NCc1c[c]ncc1C#N + [H] (hydrogen atom),451.3
C-H,CC(C)NCc1ccn[c]c1C#N + [H] (hydrogen atom),454.1
C-H,CC(C)NCc1[c]cncc1C#N + [H] (hydrogen atom),475.7
C-C,CC(C)NCc1[c]cncc1 + [C]#N,562.4